# Electron affinities of radicals, calculated (isolated molecules, 298.15 K, machine-learned potential, ±0.5 kcal/mol)

| radical | anion | electron affinity (kcal/mol) |
| --- | --- | --- |
| [CH2]C(=O)Nc1cocc1F | [CH2-]C(=O)Nc1cocc1F | 44.7 |
| [CH2]C(=O)Nc1cocc1CO | [CH2-]C(=O)Nc1cocc1CO | 49.7 |
| CC(=O)[N]c1cocc1F | CC(=O)[N-]c1cocc1F | 64.1 |
| CC(=O)[N]c1cocc1CO | CC(=O)[N-]c1cocc1CO | 65.5 |